**Geometry and vibrations (calculated, gas phase, Å, at the energy minimum)**

**C#C[C@H]1C=C[C@@H](C#N)C=C1, C9H7N**

17
C#C[C@H]1C=C[C@@H](C#N)C=C1
C 0.23 -0.71 1.41
H 1.00 -1.31 -1.60
C -1.01 -0.91 -1.91
H -2.89 -1.14 -3.15
C 0.61 0.70 -1.02
H -0.35 -2.38 0.30
H 1.71 0.72 1.94
H 0.71 1.21 -1.97
H 1.13 2.39 0.09
C -0.14 1.52 2.34
C 0.84 1.35 0.11
C 0.00 -1.35 0.27
C 0.20 -0.75 -1.09
C -2.01 -1.03 -2.57
C 0.73 0.71 1.47
N -0.81 2.17 3.03
H 0.06 -1.20 2.36

Harmonic vibrations (cm^-1): 30, 138, 140, 152, 239, 365, 365, 397, 496, 550, 565, 590, 597, 650, 666, 716, 744, 880, 897, 934, 994, 998, 1008, 1022, 1059, 1117, 1187, 1226, 1296, 1304, 1326, 1344, 1395, 1442, 1694, 1741, 2174, 2291, 3000, 3012, 3177, 3178, 3196, 3197, 3462
Zero-point energy: 341 kJ/mol
Entropy at 298.15 K (vibrations below 60 cm^-1 counted as 60): 388.4 J/(mol K)
Rotational constants (GHz): 2.771, 0.814, 0.805

**C#C[C@H]1C=C[C@H](C(C)(C)C)C=C1, C12H16**

28
C#C[C@H]1C=C[C@H](C(C)(C)C)C=C1
H -2.20 1.62 -1.01
H -1.50 2.08 -2.56
C 0.51 -2.71 4.13
H -0.94 -0.39 -2.87
H -0.33 -2.56 1.07
H 2.21 -1.85 1.19
C 1.03 1.36 -2.18
C -0.99 -0.65 1.74
C -1.28 1.94 -1.50
C -0.89 0.49 1.06
C -0.64 -0.45 -1.83
H 1.45 2.30 -1.80
H 2.38 0.21 -0.01
C 0.26 0.84 0.17
H 0.73 1.52 -3.21
C 0.31 -2.28 3.02
H 0.15 -1.20 -1.75
H 0.59 1.86 0.42
H 1.83 0.61 -2.18
C 1.34 -1.23 1.06
H -1.85 -0.84 2.37
H 0.70 -3.09 5.10
C 0.06 -1.73 1.69
C 1.42 -0.08 0.39
C -0.16 0.91 -1.34
H -1.68 1.22 1.16
H -1.50 -0.80 -1.25
H -0.99 2.90 -1.08

Harmonic vibrations (cm^-1): 30, 59, 113, 129, 207, 241, 253, 268, 270, 321, 325, 364, 402, 405, 472, 473, 495, 521, 589, 634, 644, 657, 691, 746, 807, 866, 900, 940, 948, 952, 961, 981, 993, 1000, 1011, 1047, 1058, 1058, 1120, 1188, 1210, 1222, 1258, 1265, 1294, 1312, 1332, 1369, 1400, 1401, 1406, 1427, 1441, 1485, 1494, 1496, 1508, 1516, 1527, 1682, 1729, 2173, 2982, 2990, 3024, 3026, 3031, 3096, 3100, 3104, 3110, 3113, 3114, 3165, 3166, 3186, 3188, 3464
Zero-point energy: 640 kJ/mol
Entropy at 298.15 K (vibrations below 60 cm^-1 counted as 60): 452.9 J/(mol K)
Rotational constants (GHz): 2.292, 0.535, 0.496

**C#C[C@H]1C=C[C@@H](C(C)=O)C=C1, C10H10O**

21
C#C[C@H]1C=C[C@@H](C(C)=O)C=C1
O 1.25 2.95 -1.03
C -0.22 1.08 -1.19
H -0.05 -2.40 -1.28
C -0.51 -1.87 1.44
C 0.08 -2.29 2.40
C 0.10 -0.33 -1.60
C -1.22 -1.34 0.27
H -1.66 2.11 0.13
C -1.27 1.13 -0.12
H 2.53 0.39 -0.24
C -0.33 -1.41 -0.95
H -0.55 1.65 -2.06
H -2.45 0.16 1.32
H 0.74 -0.45 -2.47
H 0.60 -2.67 3.25
H -2.09 -1.98 0.10
C 1.90 1.09 0.31
C 1.02 1.82 -0.67
H 1.31 0.50 1.01
H 2.53 1.80 0.84
C -1.71 0.06 0.54

Harmonic vibrations (cm^-1): 38, 46, 129, 134, 142, 188, 252, 358, 360, 385, 489, 521, 571, 579, 601, 609, 647, 655, 709, 757, 833, 881, 919, 968, 986, 999, 1001, 1018, 1037, 1052, 1117, 1186, 1213, 1227, 1273, 1298, 1343, 1361, 1396, 1398, 1438, 1468, 1485, 1686, 1727, 1771, 2168, 3011, 3046, 3058, 3117, 3162, 3163, 3168, 3185, 3188, 3462
Zero-point energy: 442 kJ/mol
Entropy at 298.15 K (vibrations below 60 cm^-1 counted as 60): 425.1 J/(mol K)
Rotational constants (GHz): 1.964, 0.797, 0.728

**C#C[C@H]1C=C[C@@H](C(N)=O)C=C1, C9H9NO**

20
C#C[C@H]1C=C[C@@H](C(N)=O)C=C1
C 1.35 0.95 -0.12
H -0.31 -2.53 -0.79
H 2.19 -0.14 1.50
O 0.92 1.38 2.99
C 0.04 -0.53 -1.66
C -1.37 -0.19 -1.94
N -0.95 0.56 2.01
H -1.35 0.12 1.20
C 0.39 0.71 2.12
H -3.54 0.34 -2.31
H 0.45 -0.96 -2.58
C 0.11 -1.56 -0.57
C -2.52 0.09 -2.13
H 0.92 1.45 -2.11
H -1.54 1.14 2.59
C 0.64 -1.32 0.63
C 0.82 0.72 -1.32
H 0.65 -2.11 1.38
H 1.89 1.87 0.07
C 1.22 0.00 1.04

Harmonic vibrations (cm^-1): 16, 41, 133, 140, 194, 258, 323, 359, 380, 394, 503, 529, 570, 580, 590, 613, 650, 654, 718, 743, 778, 879, 901, 938, 975, 999, 1002, 1017, 1036, 1102, 1117, 1185, 1220, 1264, 1296, 1342, 1362, 1367, 1398, 1439, 1626, 1686, 1729, 1769, 2167, 3016, 3067, 3167, 3173, 3187, 3193, 3461, 3590, 3727
Zero-point energy: 416 kJ/mol
Entropy at 298.15 K (vibrations below 60 cm^-1 counted as 60): 417.2 J/(mol K)
Rotational constants (GHz): 1.984, 0.799, 0.735

**C#C[C@H]1C=C[C@@H](CC)C=C1, C10H12**

22
C#C[C@H]1C=C[C@@H](CC)C=C1
H 0.45 2.98 -3.37
H -2.25 -1.15 0.37
C 0.88 -1.84 -0.88
C 0.16 2.67 -2.39
H 1.64 -1.06 -0.89
H 1.23 -2.45 1.16
C -1.61 0.79 -0.04
H -0.34 -2.91 0.54
H -1.02 2.74 0.55
C -0.23 -0.88 1.22
H -2.51 1.04 -0.58
H -0.53 -1.19 2.22
H 1.32 -2.74 -1.31
H 1.42 2.19 0.97
C -1.45 -0.42 0.49
C 0.64 1.45 0.85
H 0.06 -1.52 -1.52
C -0.17 2.32 -1.29
C -0.57 1.88 0.05
C 0.78 0.23 1.37
C 0.40 -2.11 0.54
H 1.68 -0.01 1.92

Harmonic vibrations (cm^-1): 25, 87, 138, 145, 205, 247, 297, 355, 406, 412, 539, 556, 582, 621, 641, 653, 726, 744, 792, 856, 887, 927, 954, 981, 996, 998, 1032, 1077, 1077, 1103, 1154, 1187, 1221, 1283, 1289, 1297, 1337, 1375, 1380, 1419, 1420, 1444, 1494, 1503, 1512, 1690, 1736, 2169, 2996, 3000, 3030, 3042, 3068, 3119, 3120, 3149, 3150, 3179, 3181, 3463
Zero-point energy: 493 kJ/mol
Entropy at 298.15 K (vibrations below 60 cm^-1 counted as 60): 406.3 J/(mol K)
Rotational constants (GHz): 2.156, 0.974, 0.904

**C#C[C@H]1C=C[C@H](CC)C=C1, C10H12**

22
C#C[C@H]1C=C[C@H](CC)C=C1
H 1.32 -2.01 0.26
H 0.18 -1.37 2.27
H -1.48 -1.74 -2.92
H 0.53 -0.28 -3.03
C 0.20 -0.70 1.43
C 0.29 1.15 -0.71
C -0.36 1.51 0.39
H 0.93 -1.83 -2.31
H -0.80 2.50 0.47
H 0.35 1.85 -1.54
C 0.33 1.86 3.81
C -0.51 0.62 1.60
H -1.58 0.41 1.74
C 0.36 -0.91 -2.15
H -1.31 -1.89 -1.18
C 0.84 -1.04 0.31
C -1.12 -1.24 -2.03
H -1.71 -0.33 -1.88
H 2.00 -0.02 -1.13
H 0.67 2.35 4.69
C 0.93 -0.19 -0.92
C -0.06 1.30 2.82

Harmonic vibrations (cm^-1): 32, 94, 127, 129, 210, 251, 297, 353, 423, 439, 501, 526, 580, 641, 655, 669, 713, 745, 794, 845, 892, 928, 950, 975, 997, 999, 1039, 1076, 1078, 1104, 1155, 1186, 1221, 1283, 1290, 1298, 1330, 1376, 1380, 1418, 1419, 1444, 1494, 1503, 1514, 1689, 1735, 2170, 2991, 2994, 3030, 3041, 3068, 3116, 3119, 3148, 3149, 3180, 3182, 3464
Zero-point energy: 493 kJ/mol
Entropy at 298.15 K (vibrations below 60 cm^-1 counted as 60): 406.8 J/(mol K)
Rotational constants (GHz): 3.267, 0.791, 0.745